## Bond lengths and angles, computed (isolated molecules, atoms numbered as in the SMILES, hydrogens last)

### C[Si](C)(C)/C=C\C=C\F

bond	length (Å)
C1-Si2	1.870
Si2-C3	1.870
Si2-C4	1.867
Si2-C5	1.871
C5=C6	1.347
C6-C7	1.452
C7=C8	1.331
C8-F9	1.340
C1-H10	1.091
C1-H11	1.091
C1-H12	1.090
C3-H13	1.090
C3-H14	1.091
C3-H15	1.090
C4-H16	1.091
C4-H17	1.091
C4-H18	1.091
C5-H19	1.087
C6-H20	1.086
C7-H21	1.082
C8-H22	1.080

angle	value (degrees)
C1-Si2-C3	109.7
C1-Si2-C4	109.4
C1-Si2-C5	110.6
C3-Si2-C4	109.5
C3-Si2-C5	110.7
C4-Si2-C5	106.9
Si2-C5-C6	128.1
C5-C6-C7	125.3
C6-C7-C8	121.3
C7-C8-F9	121.6

### C[Si](C)(C)/C=C/C=C\O

bond	length (Å)
C1-Si2	1.869
Si2-C3	1.869
Si2-C4	1.869
Si2-C5	1.859
C5=C6	1.348
C6-C7	1.450
C7=C8	1.342
C8-O9	1.357
C1-H10	1.091
C1-H11	1.091
C1-H12	1.091
C3-H13	1.091
C3-H14	1.090
C3-H15	1.091
C4-H16	1.091
C4-H17	1.091
C4-H18	1.090
C5-H19	1.090
C6-H20	1.088
C7-H21	1.081
C8-H22	1.079
O9-H23	0.960

angle	value (degrees)
C1-Si2-C3	109.8
C1-Si2-C4	109.8
C1-Si2-C5	109.3
C3-Si2-C4	109.0
C3-Si2-C5	109.4
C4-Si2-C5	109.5
Si2-C5-C6	124.5
C5-C6-C7	124.7
C6-C7-C8	125.6
C7-C8-O9	127.1

### C[Si](C)(C)/C=C\C=C/O

bond	length (Å)
C1-Si2	1.870
Si2-C3	1.868
Si2-C4	1.870
Si2-C5	1.870
C5=C6	1.349
C6-C7	1.449
C7=C8	1.343
C8-O9	1.356
C1-H10	1.090
C1-H11	1.092
C1-H12	1.091
C3-H13	1.091
C3-H14	1.091
C3-H15	1.091
C4-H16	1.092
C4-H17	1.091
C4-H18	1.090
C5-H19	1.087
C6-H20	1.089
C7-H21	1.080
C8-H22	1.079
O9-H23	0.961

angle	value (degrees)
C1-Si2-C3	109.1
C1-Si2-C4	109.9
C1-Si2-C5	110.8
C3-Si2-C4	109.2
C3-Si2-C5	107.1
C4-Si2-C5	110.7
Si2-C5-C6	127.6
C5-C6-C7	125.6
C6-C7-C8	125.2
C7-C8-O9	127.1